Computed conformers of CC(C)[C@@]12CCC[C@@H]1CC[C@H](Cl)[C@H]2/C=N/O (gas phase, atoms numbered as in the SMILES, hydrogens last, from a machine-learned potential, ±0.1 kcal/mol)

conformer: shape | energy above the lowest (kcal/mol)
1: C1-C2-C4-C5 -83°; C11-C13-C14-N15 -138°; C14-N15-O16-H38 -177°; C2 on C4 axial; C5 on C4 equatorial; C7 on C8 axial; Cl12 on C11 equatorial; C14 on C13 equatorial | 0.00
2: C1-C2-C4-C5 174°; C11-C13-C14-N15 -138°; C14-N15-O16-H38 -178°; C2 on C4 axial; C5 on C4 equatorial; C7 on C8 axial; Cl12 on C11 equatorial; C14 on C13 equatorial | 2.16
3: C1-C2-C4-C5 -60°; C11-C13-C14-N15 21°; C14-N15-O16-H38 176°; C2 on C4 axial; C5 on C4 equatorial; C7 on C8 axial; Cl12 on C11 equatorial; C14 on C13 equatorial | 2.86